# Conformers, calculated (isolated molecules, atoms numbered as in the SMILES, hydrogens last, ±0.4 kJ/mol)

## C=C[C@H](CC)n1cncn1

conformer	shape	energy above the lowest (kJ/mol)
1	C1-C2-C3-C4 -114°; C2-C3-C4-C5 180°; C2-C3-N6-C7 -111°	0.00
2	C1-C2-C3-C4 123°; C2-C3-C4-C5 175°; C2-C3-N6-C7 -99°	0.70
3	C1-C2-C3-C4 -115°; C2-C3-C4-C5 66°; C2-C3-N6-C7 -109°	3.00
4	C1-C2-C3-C4 -3°; C2-C3-C4-C5 -180°; C2-C3-N6-C7 53°	4.12
5	C1-C2-C3-C4 -4°; C2-C3-C4-C5 180°; C2-C3-N6-C7 -112°	4.59

## C=C[C@H](C[C@H]1[C@H](Cl)CCCC[C@@H]1SC)N1CCCS[C@@H]1/C=N/O

conformer	shape	energy above the lowest (kJ/mol)
1	C1-C2-C3-C4 -97°; C2-C3-C4-C5 -67°; C3-C4-C5-C6 80°; C11-C12-S13-C14 -59°; C2-C3-N15-C16 -57°; C3 on N15 equatorial; C21 on C20 axial	0.00
2	C1-C2-C3-C4 150°; C2-C3-C4-C5 -76°; C3-C4-C5-C6 67°; C11-C12-S13-C14 76°; C2-C3-N15-C16 65°	20.24
3	C1-C2-C3-C4 -120°; C2-C3-C4-C5 173°; C3-C4-C5-C6 88°; C11-C12-S13-C14 75°; C2-C3-N15-C16 -119°	20.72
4	C1-C2-C3-C4 -107°; C2-C3-C4-C5 59°; C3-C4-C5-C6 133°; C11-C12-S13-C14 76°; C2-C3-N15-C16 173°	30.87
5	C1-C2-C3-C4 -129°; C2-C3-C4-C5 98°; C3-C4-C5-C6 166°; C11-C12-S13-C14 -91°; C2-C3-N15-C16 -76°	35.09

## C=C[C@H](C[C@H]1[C@H](SC)CCCC[C@H]1Cl)N1CCCS[C@@H]1/C=N\O

conformer	shape	energy above the lowest (kJ/mol)
1	C1-C2-C3-C4 -105°; C2-C3-C4-C5 -81°; C3-C4-C5-C6 76°; C5-C6-S7-C8 165°; C2-C3-N15-C16 -40°; C3 on N15 equatorial; C21 on C20 axial	0.00
2	C1-C2-C3-C4 20°; C2-C3-C4-C5 68°; C3-C4-C5-C6 71°; C5-C6-S7-C8 69°; C2-C3-N15-C16 -77°	3.03
3	C1-C2-C3-C4 -134°; C2-C3-C4-C5 162°; C3-C4-C5-C6 84°; C5-C6-S7-C8 167°; C2-C3-N15-C16 -93°; C3 on N15 equatorial; C21 on C20 equatorial	9.49
4	C1-C2-C3-C4 35°; C2-C3-C4-C5 64°; C3-C4-C5-C6 69°; C5-C6-S7-C8 -60°; C2-C3-N15-C16 -42°	12.26
5	C1-C2-C3-C4 -138°; C2-C3-C4-C5 75°; C3-C4-C5-C6 -77°; C5-C6-S7-C8 159°; C2-C3-N15-C16 -71°	14.92

## C=C[C@H](C[C@H]1[C@@H](Cl)CCCC[C@H]1SC)N1CCCS[C@H]1/C=N\O

conformer	shape	energy above the lowest (kJ/mol)
1	C1-C2-C3-C4 -112°; C2-C3-C4-C5 75°; C3-C4-C5-C6 62°; C11-C12-S13-C14 -66°; C2-C3-N15-C16 -39°; C3 on N15 axial; C21 on C20 axial	0.00
2	C1-C2-C3-C4 -129°; C2-C3-C4-C5 68°; C3-C4-C5-C6 99°; C11-C12-S13-C14 -56°; C2-C3-N15-C16 57°	3.53
3	C1-C2-C3-C4 -104°; C2-C3-C4-C5 -84°; C3-C4-C5-C6 68°; C11-C12-S13-C14 -80°; C2-C3-N15-C16 -50°; C3 on N15 axial; C21 on C20 axial	10.17
4	C1-C2-C3-C4 -116°; C2-C3-C4-C5 75°; C3-C4-C5-C6 89°; C11-C12-S13-C14 66°; C2-C3-N15-C16 64°	12.97

## C=C[C@H](CC[C@H]1CCO[C@H]1C)c1c(NC)nc(Br)c(O)c1C#N

conformer	shape	energy above the lowest (kJ/mol)
1	C1-C2-C3-C4 -1°; C2-C3-C4-C5 173°; C3-C4-C5-C6 -72°; C4-C5-C6-C7 157°; C2-C3-C12-C13 60°	0.00
2	C1-C2-C3-C4 6°; C2-C3-C4-C5 72°; C3-C4-C5-C6 177°; C4-C5-C6-C7 67°; C2-C3-C12-C13 60°	3.53
3	C1-C2-C3-C4 -116°; C2-C3-C4-C5 173°; C3-C4-C5-C6 179°; C4-C5-C6-C7 175°; C2-C3-C12-C13 -116°	8.13
4	C1-C2-C3-C4 -115°; C2-C3-C4-C5 67°; C3-C4-C5-C6 178°; C4-C5-C6-C7 65°; C2-C3-C12-C13 -106°	10.28

## C=C[C@H](CC[C@H]1CCO[C@@H]1C)c1c(NC)nc(Br)c(O)c1C#N

conformer	shape	energy above the lowest (kJ/mol)
1	C1-C2-C3-C4 -120°; C2-C3-C4-C5 60°; C3-C4-C5-C6 58°; C4-C5-C6-C7 57°; C2-C3-C12-C13 -116°	0.00
2	C1-C2-C3-C4 -123°; C2-C3-C4-C5 173°; C3-C4-C5-C6 177°; C4-C5-C6-C7 65°; C2-C3-C12-C13 -123°	0.62
3	C1-C2-C3-C4 -116°; C2-C3-C4-C5 63°; C3-C4-C5-C6 176°; C4-C5-C6-C7 62°; C2-C3-C12-C13 -110°	0.71
4	C1-C2-C3-C4 -113°; C2-C3-C4-C5 179°; C3-C4-C5-C6 -179°; C4-C5-C6-C7 176°; C2-C3-C12-C13 -99°	1.81
5	C1-C2-C3-C4 0°; C2-C3-C4-C5 175°; C3-C4-C5-C6 179°; C4-C5-C6-C7 -62°; C2-C3-C12-C13 61°	2.73